Conformers of OO/C=C/CCc1ccccc1 (computed, gas phase, atoms numbered as in the SMILES, hydrogens last, ±0.004 eV)

| conformer | shape | relative energy (eV) |
| --- | --- | --- |
| 1 | H13-O1-O2-C3 106°; O1-O2-C3-C4 -2°; C3-C4-C5-C6 -108°; C4-C5-C6-C7 69°; C5-C6-C7-C8 87° | 0.000 |
| 2 | H13-O1-O2-C3 -112°; O1-O2-C3-C4 0°; C3-C4-C5-C6 -112°; C4-C5-C6-C7 65°; C5-C6-C7-C8 80° | 0.001 |
| 3 | H13-O1-O2-C3 -105°; O1-O2-C3-C4 3°; C3-C4-C5-C6 118°; C4-C5-C6-C7 62°; C5-C6-C7-C8 -98° | 0.001 |
| 4 | H13-O1-O2-C3 -106°; O1-O2-C3-C4 1°; C3-C4-C5-C6 115°; C4-C5-C6-C7 177°; C5-C6-C7-C8 -88° | 0.008 |
| 5 | H13-O1-O2-C3 -108°; O1-O2-C3-C4 1°; C3-C4-C5-C6 0°; C4-C5-C6-C7 -179°; C5-C6-C7-C8 -90° | 0.035 |